# Geometry, computed (isolated molecules, Å, at the energy minimum)

## O[C@H](CF)[C@@H](O)Cc1ccccc1, C10H13FO2

Rotational constants (GHz): 2.280, 0.332, 0.316

26
O[C@H](CF)[C@@H](O)Cc1ccccc1
C -0.5186 -1.2541 1.9417
H -0.7042 -1.6197 -0.6712
H 2.4063 -0.0980 0.7002
H 1.2081 -0.5879 4.7828
H -0.9837 -1.4552 4.0272
H 2.9036 0.0853 3.1090
F -1.2708 1.7592 -4.3075
C 0.9895 -0.6668 3.7275
C -0.6447 0.4528 -2.4587
H 0.9746 -1.2274 -1.0570
C -1.1202 1.8090 -2.9203
H 0.4016 0.2519 -4.0682
O 0.5473 0.0932 -3.1320
C 1.9419 -0.2875 2.7855
C 1.6611 -0.3904 1.4293
O -1.5090 0.9067 -0.3232
H -1.4333 -0.2834 -2.6509
C 0.4271 -0.8752 0.9889
C -0.2408 -1.1520 3.3029
H 0.4885 1.1734 -0.8078
H -0.3765 2.5748 -2.7008
C -0.3295 0.4620 -0.9749
C 0.1060 -0.9139 -0.4790
H -2.0787 2.0684 -2.4816
H -1.4748 -1.6424 1.6141
H -1.3707 0.8170 0.6241

## O[C@@H](CF)[C@@H](O)Cc1ccncc1, C9H12FNO2

Rotational constants (GHz): 1.605, 0.412, 0.400

25
O[C@@H](CF)[C@@H](O)Cc1ccncc1
H 1.0593 -0.3346 -1.3645
C -0.0354 -0.3826 -1.3535
C 0.3261 -2.7989 -0.7000
H 1.3666 -2.6603 -0.4062
H -0.7113 1.4158 3.7554
H -0.2871 -1.2676 0.5917
C -0.7479 1.1849 1.6197
C -0.5927 0.9594 -0.8923
H -0.1114 -3.6382 -0.1652
H -1.6786 0.8828 -0.8476
O -1.8599 -1.7643 -0.5800
H -1.7351 0.7422 1.6015
C -0.4728 -1.5400 -0.4505
H 2.6892 2.7575 1.8945
C 1.2217 1.9614 0.5433
N 1.0386 2.1129 2.9354
C -0.0412 1.3831 0.4370
O -0.5400 -0.5790 -2.6680
H -2.0694 -1.6235 -1.5105
C -0.1727 1.5622 2.8279
H 1.8175 2.1520 -0.3399
C 1.7109 2.3044 1.7971
F 0.3245 -3.1284 -2.0610
H -0.3401 1.6935 -1.6571
H -0.1591 -1.3948 -3.0068